**Calculated electron affinities of radicals (gas phase, 298.15 K, from a machine-learned potential, ±3 kJ/mol)**

| radical | anion | electron affinity (kJ/mol) |
| --- | --- | --- |
| CC(C)[CH]C(=O)Nc1cccc(O)c1 | CC(C)[CH-]C(=O)Nc1cccc(O)c1 | 185 |
| CC(C)CC(=O)[N]c1cccc(O)c1 | CC(C)CC(=O)[N-]c1cccc(O)c1 | 275 |
| CC(C)CC(=O)Nc1cccc([O])c1 | CC(C)CC(=O)Nc1cccc([O-])c1 | 249 |
| CC(C)[CH]C(=O)Nc1cccc(S(C)(=O)=O)c1 | CC(C)[CH-]C(=O)Nc1cccc(S(C)(=O)=O)c1 | 210 |
| CC(C)CC(=O)[N]c1cccc(S(C)(=O)=O)c1 | CC(C)CC(=O)[N-]c1cccc(S(C)(=O)=O)c1 | 309 |
| [CH2]S(=O)(=O)c1cccc(NC(=O)CC(C)C)c1 | [CH2-]S(=O)(=O)c1cccc(NC(=O)CC(C)C)c1 | 240 |
| CC(C)[CH]C(=O)Nc1cccc([N+](=O)[O-])c1 | CC(C)[CH-]C(=O)Nc1cccc([N+](=O)[O-])c1 | 213 |
| CC(C)CC(=O)[N]c1cccc([N+](=O)[O-])c1 | CC(C)CC(=O)[N-]c1cccc([N+](=O)[O-])c1 | 317 |
| CC(C)c1cccc([N]C(=O)CC(C)(C)C)c1 | CC(C)c1cccc([N-]C(=O)CC(C)(C)C)c1 | 265 |
| CC(C)c1cccc(NC(=O)[CH]C(C)(C)C)c1 | CC(C)c1cccc(NC(=O)[CH-]C(C)(C)C)c1 | 185 |
| CC(C)c1cccc([N]C(=O)CC(F)(F)F)c1 | CC(C)c1cccc([N-]C(=O)CC(F)(F)F)c1 | 305 |
| CC(C)c1cccc(NC(=O)[CH]C(F)(F)F)c1 | CC(C)c1cccc(NC(=O)[CH-]C(F)(F)F)c1 | 273 |
| CC(C)c1cccc([N]C(=O)CC(N)=O)c1 | CC(C)c1cccc([N-]C(=O)CC(N)=O)c1 | 304 |
| CC(C)c1cccc(NC(=O)[CH]C(N)=O)c1 | CC(C)c1cccc(NC(=O)[CH-]C(N)=O)c1 | 273 |
| CC(C)c1cccc(NC(=O)CC([NH])=O)c1 | CC(C)c1cccc(NC(=O)CC([NH-])=O)c1 | 362 |
| CC(C)c1cccc([N]C(=O)CCN)c1 | CC(C)c1cccc([N-]C(=O)CCN)c1 | 268 |
| CC(C)c1cccc(NC(=O)[CH]CN)c1 | CC(C)c1cccc(NC(=O)[CH-]CN)c1 | 185 |
| CC(C)c1cccc([N]C(=O)CCl)c1 | CC(C)c1cccc([N-]C(=O)CCl)c1 | 284 |
| CC(C)c1cccc(NC(=O)[CH]Cl)c1 | CC(C)c1cccc(NC(=O)[CH-]Cl)c1 | 199 |